Bond dissociation enthalpies, calculated (gas phase, 298.15 K, ±2 kJ/mol)

**CC(C)(C)CC(=O)C=CCC(N)=O**

bond: radicals formed | bond dissociation enthalpy (kJ/mol)
C-C: [CH2]C=CC(=O)CC(C)(C)C + N[C]=O | 297.3
C-C: C[C](C)C + [CH2]C(=O)C=CCC(N)=O | 334.2
C-H: CC(C)(C)CC(=O)C=C[CH]C(N)=O + [H] | 345.8
C-C: [CH2]C(C)(C)C + NC(=O)CC=C[C]=O | 356.6
C-C: [CH3] + C[C](C)CC(=O)C=CCC(N)=O | 359.0
C-H: CC(C)(C)[CH]C(=O)C=CCC(N)=O + [H] | 394.9
C-C: CC(C)(C)C[C]=O + [CH]=CCC(N)=O | 406.7
C-C: [CH]=CC(=O)CC(C)(C)C + [CH2]C(N)=O | 415.4
C-N: CC(C)(C)CC(=O)C=CC[C]=O + [NH2] | 422.0
C-H: [CH2]C(C)(C)CC(=O)C=CCC(N)=O + [H] | 428.1
C-H: CC(C)(C)CC(=O)C=[C]CC(N)=O + [H] | 447.6
C-H: CC(C)(C)CC(=O)[C]=CCC(N)=O + [H] | 452.2
N-H: CC(C)(C)CC(=O)C=CCC([NH])=O + [H] | 477.2

**C=Cc1cnc(C(N)=O)nc1**

C-C: C=Cc1cn[c]nc1 + N[C]=O | 405.2
C-N: C=Cc1cnc([C]=O)nc1 + [NH2] | 426.5
C-H: C=[C]c1cnc(C(N)=O)nc1 + [H] | 429.5
C-H: C=Cc1[c]nc(C(N)=O)nc1 + [H] | 440.6
C-H: [CH]=Cc1cnc(C(N)=O)nc1 + [H] | 465.3
N-H: C=Cc1cnc(C([NH])=O)nc1 + [H] | 482.7
C-C: [CH]=C + NC(=O)c1nc[c]cn1 | 493.6